**Effects of one substituent (computed, gas phase, 298.15 K, ±0.03 eV)**

Bond dissociation enthalpy:

| substituent | molecule | product | bond dissociation enthalpy (eV) |
| --- | --- | --- | --- |
| ethyl | CCCSCC(F)(F)F | CCCS[CH]C(F)(F)F + [H] | 4.057 |
| H | CSCC(F)(F)F | CS[CH]C(F)(F)F + [H] | 4.071 |
| aminomethyl | NCCSCC(F)(F)F | NCCS[CH]C(F)(F)F + [H] | 4.095 |
| acetamido | CC(=O)NCSCC(F)(F)F | CC(=O)NCS[CH]C(F)(F)F + [H] | 4.121 |
| hydroxy | OCSCC(F)(F)F | OCS[CH]C(F)(F)F + [H] | 4.151 |
| ethynyl | C#CCSCC(F)(F)F | C#CCS[CH]C(F)(F)F + [H] | 4.153 |
| mercapto | FC(F)(F)CSCS | FC(F)(F)[CH]SCS + [H] | 4.156 |
| trifluoromethyl | FC(F)(F)CSCC(F)(F)F | FC(F)(F)[CH]SCC(F)(F)F + [H] | 4.176 |
| chloro | FC(F)(F)CSCCl | FC(F)(F)[CH]SCCl + [H] | 4.179 |
| bromo | FC(F)(F)CSCBr | FC(F)(F)[CH]SCBr + [H] | 4.181 |
| fluoro | FCSCC(F)(F)F | FCS[CH]C(F)(F)F + [H] | 4.198 |
| methylsulfinyl | CS(=O)CSCC(F)(F)F | CS(=O)CS[CH]C(F)(F)F + [H] | 4.208 |

Deprotonation enthalpy:

| substituent | molecule | product | deprotonation enthalpy (eV) |
| --- | --- | --- | --- |
| nitro | O=C(NC[N+](=O)[O-])c1cccc([N+](=O)[O-])c1 | O=C(N[CH-][N+](=O)[O-])c1cccc([N+](=O)[O-])c1 | 14.568 |
| formyl | O=CCNC(=O)c1cccc([N+](=O)[O-])c1 | O=C[CH-]NC(=O)c1cccc([N+](=O)[O-])c1 | 14.760 |
| acetyl | CC(=O)CNC(=O)c1cccc([N+](=O)[O-])c1 | CC(=O)[CH-]NC(=O)c1cccc([N+](=O)[O-])c1 | 14.882 |
| carboxy | O=C(O)CNC(=O)c1cccc([N+](=O)[O-])c1 | O=C(O)[CH-]NC(=O)c1cccc([N+](=O)[O-])c1 | 15.043 |
| methoxycarbonyl | COC(=O)CNC(=O)c1cccc([N+](=O)[O-])c1 | COC(=O)[CH-]NC(=O)c1cccc([N+](=O)[O-])c1 | 15.180 |
| cyano | N#CCNC(=O)c1cccc([N+](=O)[O-])c1 | N#C[CH-]NC(=O)c1cccc([N+](=O)[O-])c1 | 15.220 |
| methylsulfonyl | CS(=O)(=O)CNC(=O)c1cccc([N+](=O)[O-])c1 | CS(=O)(=O)[CH-]NC(=O)c1cccc([N+](=O)[O-])c1 | 15.270 |
| carbamoyl | NC(=O)CNC(=O)c1cccc([N+](=O)[O-])c1 | NC(=O)[CH-]NC(=O)c1cccc([N+](=O)[O-])c1 | 15.280 |

Hydration of the carbonyl group with O:

| substituent | molecule | product | reaction enthalpy (eV) |
| --- | --- | --- | --- |
| nitro | N#CCC(O)C(=O)C[N+](=O)[O-] | N#CCC(O)C(O)(O)C[N+](=O)[O-] | -0.457 |
| methoxycarbonyl | COC(=O)CC(=O)C(O)CC#N | COC(=O)CC(O)(O)C(O)CC#N | -0.405 |
| difluoromethyl | N#CCC(O)C(=O)CC(F)F | N#CCC(O)C(O)(O)CC(F)F | -0.383 |
| H | CC(=O)C(O)CC#N | CC(O)(O)C(O)CC#N | -0.313 |
| 4-methoxyphenyl | COc1ccc(CC(=O)C(O)CC#N)cc1 | COc1ccc(CC(O)(O)C(O)CC#N)cc1 | -0.313 |
| 4-chlorophenyl | N#CCC(O)C(=O)Cc1ccc(Cl)cc1 | N#CCC(O)C(O)(O)Cc1ccc(Cl)cc1 | -0.289 |
| allyl | C=CCCC(=O)C(O)CC#N | C=CCCC(O)(O)C(O)CC#N | -0.235 |